## Calculated geometry (isolated molecules, Å, at the energy minimum)

28
C12H12N2OS
C 1.515 -0.515 0.011
C -0.351 2.712 -3.222
H -1.669 -0.002 0.817
C 0.974 1.076 -2.053
H -1.963 -2.423 1.282
H -2.163 3.319 -2.213
H 1.503 1.908 -3.956
H -0.619 0.954 1.835
C -1.289 2.686 -2.163
H 1.306 -0.303 3.052
H -1.054 -1.068 3.014
N 2.369 -0.450 -1.056
C -0.659 0.043 1.232
H 0.329 -3.880 1.856
C 1.012 -1.241 2.582
C -1.105 1.871 -1.076
H 1.151 -2.044 3.302
C 0.319 0.172 0.091
H -0.519 3.361 -4.069
S 2.150 -1.607 1.228
C 0.763 1.919 -3.169
C 0.042 1.040 -0.993
N 2.105 0.311 -2.066
O -0.560 -3.622 2.107
C -0.879 -2.442 1.392
H -1.828 1.873 -0.274
C -0.435 -1.175 2.119
H -0.444 -2.470 0.390
SMILES: OC[C@H]1CSc2nnc3ccccc3c2C1